# Reaction enthalpies from bond strengths, calculated (isolated molecules, 298.15 K, bond dissociation enthalpies in kcal/mol, ±0.5 kcal/mol)

NC(O)CC1CCC1 + Cl → NC(O)C(Cl)C1CCC1 + [H][H]
Broken: C-H in NC(O)CC1CCC1 99.6, Cl-H in Cl 103.0
Formed: C-Cl in NC(O)C(Cl)C1CCC1 86.5, H-H in [H][H] 104.1
ΔH = 202.6 - 190.6 = 12.0 kcal/mol